**Tautomers (calculated, gas phase, 298.15 K, ±0.3 to 0.7 kcal/mol)**

| tautomer A | tautomer B | ΔH (A to B) (kcal/mol) | ΔG (A to B) (kcal/mol) | B at equilibrium (%) |
| --- | --- | --- | --- | --- |
| NC(=O)c1cscc1Cl | N=C(O)c1cscc1Cl | 11.7 | 12.1 | <1 |
| CS(=O)(=O)COC(=O)C(O)C1CC1 | CS(=O)(=O)COC(O)C(O)=C1CC1 | 31.9 | 32.0 | <1 |
| CS(=O)(=O)COC(=O)C(O)C1CC1 | CS(=O)(=O)COC(O)=C(O)C1CC1 | 22.1 | 22.1 | <1 |
| CS(=O)(=O)COC(=O)C(O)C1CC1 | CS(=O)(=O)COC(O)C(=O)C1CC1 | 9.5 | 9.2 | <1 |
| O=C(O)CS(=O)(=O)NC[N+](=O)[O-] | O=S(=O)(C=C(O)O)NC=[N+]([O-])O | 26.5 | 25.9 | <1 |
| O=C(O)CS(=O)(=O)NC[N+](=O)[O-] | O=C(O)CS(=O)(=O)NC=[N+]([O-])O | 12.2 | 11.3 | <1 |
| O=C(O)CS(=O)(=O)NC[N+](=O)[O-] | O=[N+]([O-])CNS(=O)(=O)C=C(O)O | 13.5 | 13.6 | <1 |
| O=CC1CC(C(F)F)CC(CO)N(C(F)F)C1 | OC=C1CC(C(F)F)CC(CO)N(C(F)F)C1 | 11.0 | 11.4 | <1 |
| COc1cc(N)nc(-c2ccccc2)c1 | COc1cc(-c2ccccc2)[nH]c(=N)c1 | 13.0 | 13.0 | <1 |
| CNc1ccco1 | CN=C1CC=CO1 | 3.7 | 3.0 | <1 |